## Electron affinities of radicals, calculated (gas phase, 298.15 K, ±0.019 eV)

radical: anion, electron affinity (eV)
- [O]C(CCF)=NO: [O-]C(CCF)=NO, 2.909
- [O]N=C(O)CF: [O-]N=C(O)CF, 2.593
- [O]C(CF)=NO: [O-]C(CF)=NO, 2.320
- [O]N=CCC(F)(F)F: [O-]N=CCC(F)(F)F, 1.997